# Electron affinities of radicals (calculated, isolated molecules, 298.15 K, from a machine-learned potential, ±0.03 eV)

radical: anion | electron affinity (eV)
CS(=O)(=O)[CH]OC(=O)c1cccc(N)c1: CS(=O)(=O)[CH-]OC(=O)c1cccc(N)c1 | 2.237
CS(=O)(=O)COC(=O)c1cccc([NH])c1: CS(=O)(=O)COC(=O)c1cccc([NH-])c1 | 2.278
CS(=O)(=O)[CH]OC(=O)c1ccccc1: CS(=O)(=O)[CH-]OC(=O)c1ccccc1 | 2.282
CS(=O)(=O)c1cccc(C(=O)O[CH]C=O)c1: CS(=O)(=O)c1cccc(C(=O)O[CH-]C=O)c1 | 2.402
CS(=O)(=O)[CH]OC(=O)c1cccc(F)c1: CS(=O)(=O)[CH-]OC(=O)c1cccc(F)c1 | 2.404
CS(=O)(=O)[CH]OC(=O)c1cccc(Cl)c1: CS(=O)(=O)[CH-]OC(=O)c1cccc(Cl)c1 | 2.425
CS(=O)(=O)[CH]OC(=O)c1cccc(S(C)(=O)=O)c1: CS(=O)(=O)[CH-]OC(=O)c1cccc(S(C)(=O)=O)c1 | 2.530
[CH2]S(=O)(=O)COC(=O)c1cccc(N)c1: [CH2-]S(=O)(=O)COC(=O)c1cccc(N)c1 | 2.534
[CH2]S(=O)(=O)COC(=O)c1ccccc1: [CH2-]S(=O)(=O)COC(=O)c1ccccc1 | 2.552
[CH2]S(=O)(=O)COC(=O)c1cccc(F)c1: [CH2-]S(=O)(=O)COC(=O)c1cccc(F)c1 | 2.645
[CH2]S(=O)(=O)COC(=O)c1cccc(Cl)c1: [CH2-]S(=O)(=O)COC(=O)c1cccc(Cl)c1 | 2.660
[CH2]S(=O)(=O)c1cccc(C(=O)OCC=O)c1: [CH2-]S(=O)(=O)c1cccc(C(=O)OCC=O)c1 | 2.675
[CH2]S(=O)(=O)c1cccc(C(=O)OCS(C)(=O)=O)c1: [CH2-]S(=O)(=O)c1cccc(C(=O)OCS(C)(=O)=O)c1 | 2.756
[CH2]S(=O)(=O)COC(=O)c1cccc(S(C)(=O)=O)c1: [CH2-]S(=O)(=O)COC(=O)c1cccc(S(C)(=O)=O)c1 | 2.934